# Conformers, calculated (isolated molecules, atoms numbered as in the SMILES, hydrogens last, ±0.4 kJ/mol)

## COC(=O)c1csc(Br)c1S(C)(=O)=O

| conformer | shape | relative energy (kJ/mol) |
| --- | --- | --- |
| 1 | C1-O2-C3-O4 1°; O2-C3-C5-C6 -43°; C8-C10-S11-C12 -104° | 0.00 |
| 2 | C1-O2-C3-O4 9°; O2-C3-C5-C6 -132°; C8-C10-S11-C12 96° | 2.87 |

## O=C([SiH3])C(=O)S

| conformer | shape | relative energy (kJ/mol) |
| --- | --- | --- |
| 1 | O1-C2-C4-O5 180°; C2-C4-S6-H10 0° | 0.00 |
| 2 | O1-C2-C4-O5 180°; C2-C4-S6-H10 180° | 5.63 |

## COc1cncc2cccc(NC(C)=O)c12

| conformer | shape | relative energy (kJ/mol) |
| --- | --- | --- |
| 1 | C1-O2-C3-C4 0°; C10-C11-N12-C13 0°; C11-N12-C13-C14 179° | 0.00 |
| 2 | C1-O2-C3-C4 0°; C10-C11-N12-C13 -2°; C11-N12-C13-C14 -178° | 0.24 |
| 3 | C1-O2-C3-C4 84°; C10-C11-N12-C13 -8°; C11-N12-C13-C14 179° | 9.04 |
| 4 | C1-O2-C3-C4 1°; C10-C11-N12-C13 -45°; C11-N12-C13-C14 3° | 16.98 |

## CN(C)c1nc(F)nn1C(N)=O

| conformer | shape | relative energy (kJ/mol) |
| --- | --- | --- |
| 1 | C1-N2-C4-N5 134°; N8-N9-C10-N11 -13°; N9-C10-N11-H19 173° | 0.00 |
| 2 | C1-N2-C4-N5 106°; N8-N9-C10-N11 167°; N9-C10-N11-H19 -14° | 27.13 |